**Calculated geometry and vibrations (isolated molecules, Å, at the energy minimum)**

CC(=O)C/N=C/F, C4H6FNO:

Vibrational wavenumbers, cm⁻¹: 42, 82, 142, 184, 317, 323, 424, 467, 540, 661, 798, 876, 957, 1010, 1076, 1112, 1186, 1240, 1269, 1341, 1384, 1401, 1465, 1472, 1481, 1754, 1781, 3024, 3053, 3078, 3124, 3132, 3171
Zero-point energy: 62.0 kcal/mol
Entropy at 298.15 K (vibrations below 60 cm^-1 counted as 60): 364.9 J/(mol K)
Rotational constants (GHz): 6.719, 1.244, 1.122

13
CC(=O)C/N=C/F
H -0.8208 -1.1904 1.3424
H -0.0757 -0.5218 2.8216
F -1.1975 -1.3365 -2.7658
C 0.2118 0.6534 1.0747
C -0.6771 -0.3145 -2.0923
H 0.2135 1.5989 -0.8348
O 0.1251 1.7097 1.6575
C 0.0452 -0.6741 1.7543
H 0.9066 -1.3093 1.5486
N 0.0312 -0.5225 -1.0877
C 0.5501 0.6495 -0.4109
H -0.9532 0.6395 -2.5352
H 1.6407 0.6181 -0.4723

CC(=O)C/N=C\F, C4H6FNO:

Vibrational wavenumbers, cm⁻¹: 65, 79, 106, 206, 258, 375, 460, 471, 623, 727, 827, 888, 930, 967, 1038, 1091, 1103, 1199, 1266, 1362, 1375, 1398, 1474, 1484, 1488, 1758, 1794, 3028, 3046, 3099, 3118, 3168, 3230
Zero-point energy: 62.2 kcal/mol
Entropy at 298.15 K (vibrations below 60 cm^-1 counted as 60): 363.2 J/(mol K)
Rotational constants (GHz): 5.370, 1.748, 1.593

13
CC(=O)C/N=C\F
C 1.3883 0.1962 -1.9780
H -2.5236 -0.1128 1.2842
H 1.1841 0.3050 1.1985
C -1.4548 -0.1214 1.4713
H -1.2193 0.6008 2.2538
C 0.7836 -0.0240 0.2406
C -0.7145 0.2582 0.2163
H 0.8963 -1.1117 0.1940
O -1.2586 0.7458 -0.7429
F 0.7267 -0.9333 -2.2939
H 1.8440 0.6450 -2.8479
N 1.4877 0.6541 -0.8226
H -1.1400 -1.1019 1.8265

FC(F)(F)O/C=C/C=C/C=C\c1ccc(Cl)cc1, C13H10ClF3O:

Vibrational wavenumbers, cm⁻¹: 11, 21, 36, 46, 66, 96, 101, 140, 179, 197, 238, 266, 278, 312, 349, 357, 404, 420, 446, 470, 496, 505, 544, 609, 625, 640, 647, 701, 705, 747, 768, 810, 818, 845, 863, 886, 908, 930, 970, 976, 988, 1018, 1034, 1091, 1121, 1123, 1156, 1179, 1198, 1210, 1213, 1234, 1252, 1278, 1308, 1321, 1328, 1334, 1338, 1362, 1425, 1452, 1529, 1605, 1631, 1646, 1674, 1712, 3146, 3147, 3166, 3171, 3181, 3182, 3195, 3212, 3212, 3214
Zero-point energy: 125.8 kcal/mol
Entropy at 298.15 K (vibrations below 60 cm^-1 counted as 60): 557.8 J/(mol K)
Rotational constants (GHz): 0.807, 0.089, 0.082

28
FC(F)(F)O/C=C/C=C/C=C\c1ccc(Cl)cc1
H -1.5247 -1.6219 -1.7301
C 1.1778 2.0927 4.0635
H -0.0579 -1.0051 4.5668
H 1.3923 0.6762 5.6570
F -0.6138 -0.5576 -6.4757
C -0.0584 -0.7916 -3.7953
C 0.1289 -0.0587 4.0768
C -1.3556 -1.1685 0.9036
C 0.1430 -0.4752 -2.5157
F 0.8473 -2.0685 -6.0574
C 0.6199 -0.7554 -6.0063
C 0.5958 2.3824 2.8369
H -0.6936 1.6719 1.2893
C 0.9441 0.8783 4.6956
H -0.8528 -1.4318 -4.1508
C -0.7043 -0.9670 -1.4548
H -1.9239 -1.3943 2.8955
C -1.2967 -0.8374 2.2093
O 0.7769 -0.2605 -4.7636
C -0.2126 1.4318 2.2267
H 0.7663 3.3434 2.3748
C -0.5237 -0.6462 -0.1578
C -0.4445 0.1887 2.8248
Cl 2.1925 3.2695 4.8251
H 0.2986 0.0072 0.1078
H 0.9697 0.1769 -2.2632
F 1.4764 -0.1450 -6.7976
H -2.0668 -1.9342 0.6147

FC(F)(F)O/C=C/C=C\C=C\c1ccc(Cl)cc1, C13H10ClF3O:

Vibrational wavenumbers, cm⁻¹: 12, 15, 26, 44, 75, 90, 107, 135, 152, 166, 241, 246, 264, 326, 346, 356, 412, 432, 438, 466, 474, 504, 533, 621, 625, 642, 660, 701, 716, 718, 771, 827, 834, 838, 858, 881, 905, 928, 959, 974, 980, 1006, 1032, 1054, 1121, 1125, 1161, 1176, 1199, 1210, 1231, 1249, 1262, 1290, 1299, 1320, 1325, 1334, 1348, 1366, 1431, 1463, 1531, 1609, 1629, 1644, 1674, 1710, 3142, 3154, 3172, 3176, 3181, 3194, 3200, 3213, 3213, 3215
Zero-point energy: 125.7 kcal/mol
Entropy at 298.15 K (vibrations below 60 cm^-1 counted as 60): 560.5 J/(mol K)
Rotational constants (GHz): 0.912, 0.082, 0.077

28
FC(F)(F)O/C=C/C=C\C=C\c1ccc(Cl)cc1
H 0.9621 2.2469 2.7616
C 0.0791 -1.3978 -2.4676
C 1.0800 -0.4183 -2.5115
H 2.2521 1.1057 -1.5237
H 2.5869 0.4720 -3.7518
C 1.8050 -0.2741 -3.6984
H -0.9642 -2.9490 -3.5277
F -3.1417 1.8015 5.4065
H -0.4938 -1.5494 -1.5639
C -2.7280 0.5354 5.3345
C -1.1288 0.9815 3.7254
C -0.1931 -2.1942 -3.5681
Cl 0.1960 -3.0063 -6.1146
H 2.0077 2.0308 0.6529
C 0.7441 0.5132 -0.2053
C 1.5426 -1.0629 -4.8110
H -0.7547 1.6955 4.4446
C 1.3994 0.4493 -1.3803
H 2.1054 -0.9413 -5.7242
C 0.5402 -2.0182 -4.7370
F -3.7531 -0.2593 5.5580
F -1.8319 0.3647 6.3081
H -0.1190 -0.1191 -0.0402
H -1.0598 0.0399 1.8773
O -2.2244 0.2338 4.1218
C 1.1453 1.4072 0.8558
C -0.6028 0.7828 2.5163
C 0.5494 1.5300 2.0623

C[S@](=O)C1=NNCC1, C4H8N2OS:

Vibrational wavenumbers, cm⁻¹: 46, 126, 174, 196, 238, 295, 369, 381, 474, 522, 652, 700, 758, 862, 910, 954, 963, 974, 1037, 1065, 1079, 1104, 1136, 1192, 1256, 1326, 1331, 1353, 1437, 1450, 1466, 1486, 1518, 1619, 3019, 3046, 3056, 3133, 3145, 3166, 3172, 3575
Zero-point energy: 79.7 kcal/mol
Entropy at 298.15 K (vibrations below 60 cm^-1 counted as 60): 376.7 J/(mol K)
Rotational constants (GHz): 3.712, 1.242, 1.001

16
C[S@](=O)C1=NNCC1
C -1.1291 -0.4500 -1.7871
H 0.3214 -0.2881 2.7911
H -1.6845 0.4914 -1.8323
N -0.7206 -0.7724 0.4728
C 0.7868 0.6411 2.4731
N -1.4996 -1.2297 -0.5924
H 0.9879 -0.9790 -1.8906
H -2.4728 -1.1814 -0.3311
H -1.3123 -1.0249 -2.6897
H 0.0394 1.4063 2.2804
O 2.0959 1.6590 0.3973
H 1.5154 0.9841 3.2028
S 1.6988 0.3460 0.9593
H 0.7083 0.7718 -1.9171
C 0.3495 -0.1731 -1.5206
C 0.3153 -0.2011 -0.0157

O=C1NC(=O)[C@H](CCl)[C@H]1Cl, C5H5Cl2NO2:

Vibrational wavenumbers, cm⁻¹: 32, 85, 131, 137, 185, 251, 282, 385, 466, 533, 597, 625, 650, 662, 706, 750, 822, 893, 942, 962, 1048, 1120, 1186, 1197, 1237, 1256, 1321, 1326, 1341, 1375, 1385, 1480, 1818, 1861, 3056, 3100, 3101, 3168, 3618
Zero-point energy: 64.5 kcal/mol
Entropy at 298.15 K (vibrations below 60 cm^-1 counted as 60): 406.6 J/(mol K)
Rotational constants (GHz): 1.239, 0.792, 0.612

15
O=C1NC(=O)[C@H](CCl)[C@H]1Cl
H -1.0465 -1.1020 -0.8995
N -0.3990 -0.1276 1.7812
Cl -1.4867 1.4170 -1.6609
C -0.5375 -1.3521 1.1476
C -0.1323 -1.1268 -0.3084
H 0.6080 0.6846 -2.4272
H -0.6807 0.0213 2.7373
C 0.5659 0.2286 -0.3205
Cl 0.8604 -2.4502 -0.9266
O 0.3594 2.0024 1.3448
C 0.2671 1.1296 -1.4973
H 1.6476 0.0761 -0.2799
C 0.1752 0.8638 1.0085
H 0.7336 2.0987 -1.3515
O -0.9345 -2.3635 1.6524